## Proton affinities, calculated (gas phase, 298.15 K, ±2 kJ/mol)

### COC(CC(=O)O)C(=O)NCC=O

ion formed: atom, proton affinity (kJ/mol)
COC(CC(=O)O)C(=[OH+])NCC=O: O, 916

### COC(CC1CC1)C(=O)NCC(C)=O

COC(CC1CC1)C(=[OH+])NCC(C)=O: O, 924

### COC(CSC)C(=O)NCC(C)=O

COC(CSC)C(=[OH+])NCC(C)=O: O, 935
COC(C[SH+]C)C(=O)NCC(C)=O: S, 901

### COCC(C#N)C(=O)NCC(F)(F)F

COCC(C#N)C(=[OH+])NCC(F)(F)F: O, 864
COCC(C#[NH+])C(=O)NCC(F)(F)F: N, 789